**Heats of reaction (computed, isolated molecules, 298.15 K, ±2 kJ/mol)**

{"reaction": "C=CC=CCN(C)C + hydrogen bromide, Br -> C=CCC(Br)CN(C)C", "delta_h_kj_per_mol": -49.4, "delta_g_kj_per_mol": -3.0}
{"reaction": "C=CC=CCN(C)C + water, O -> C=CC(O)CCN(C)C", "delta_h_kj_per_mol": -33.6, "delta_g_kj_per_mol": 16.1}
{"reaction": "C=CC=CCN(C)C + ethylene, C=C -> CN(C)CC1C=CCCC1", "delta_h_kj_per_mol": -161.7, "delta_g_kj_per_mol": -102.1}
{"reaction": "C=CC=CCN(C)C + 1,3-butadiene, C=CC=C -> C=CC1CC=CCC1CN(C)C", "delta_h_kj_per_mol": -145.8, "delta_g_kj_per_mol": -83.1}